Computed deprotonation enthalpies (isolated molecules, 298.15 K, ±0.6 kcal/mol)

**COC(=O)c1ccc(N)cc1**

{"ion_formed": "COC(=O)c1ccc([NH-])cc1", "atom": "N", "deprotonation_enthalpy_kcal_per_mol": 353.4}

**N#CCNC(=O)CCc1ccccc1**

{"ion_formed": "N#CC[N-]C(=O)CCc1ccccc1", "atom": "N", "deprotonation_enthalpy_kcal_per_mol": 342.3}
{"ion_formed": "N#C[CH-]NC(=O)CCc1ccccc1", "atom": "C", "deprotonation_enthalpy_kcal_per_mol": 359.5}
{"ion_formed": "N#CCNC(=O)[CH-]Cc1ccccc1", "atom": "C", "deprotonation_enthalpy_kcal_per_mol": 360.3}